Conformers (calculated, gas phase, atoms numbered as in the SMILES, hydrogens last, from a machine-learned potential, ±0.4 kJ/mol):

**COC(=O)/C=N\OC(=O)CF**

conformer: shape, ΔE (kJ/mol)
1: C1-O2-C3-O4 4°; O2-C3-C5-N6 72°; C5-N6-O7-C8 179°; N6-O7-C8-O9 179°; O7-C8-C10-F11 -179°, 0.00
2: C1-O2-C3-O4 0°; O2-C3-C5-N6 174°; C5-N6-O7-C8 177°; N6-O7-C8-O9 -4°; O7-C8-C10-F11 177°, 1.33
3: C1-O2-C3-O4 4°; O2-C3-C5-N6 74°; C5-N6-O7-C8 -179°; N6-O7-C8-O9 1°; O7-C8-C10-F11 -4°, 1.59

**O=C1CCCCN1**

1: differs in other angles, 0.00
2: differs in other angles, 11.82

**OB(O)[C@H]1CC[C@H](S)CC1**

1: H11-O1-B2-O3 0°; O1-B2-O3-H12 180°; O1-B2-C4-C5 -176°; C6-C7-S8-H19 -64°; B2 on C4 equatorial; S8 on C7 equatorial, 0.00
2: H11-O1-B2-O3 -179°; O1-B2-O3-H12 0°; O1-B2-C4-C5 -130°; C6-C7-S8-H19 55°; B2 on C4 equatorial; S8 on C7 equatorial, 0.95
3: H11-O1-B2-O3 179°; O1-B2-O3-H12 0°; O1-B2-C4-C5 161°; C6-C7-S8-H19 180°; B2 on C4 equatorial; S8 on C7 equatorial, 2.35